# Enthalpies of homolysis, calculated (isolated molecules, 298.15 K, some bonds left out, from a machine-learned potential, ±0.4 kcal/mol)

## C=CC(O)C=O

| bond | radicals formed | enthalpy of homolysis (kcal/mol) |
| --- | --- | --- |
| C-H | [CH]=CC(O)C=O + hydrogen atom, [H] | 111.4 |
| C-H | C=[C]C(O)C=O + hydrogen atom, [H] | 109.8 |
| O-H | C=CC([O])C=O + hydrogen atom, [H] | 108.5 |
| C-C | vinyl radical, [CH]=C + O=C[CH]O | 80.6 |
| C-O | C=C[CH]C=O + hydroxyl radical, [OH] | 76.3 |
| C-H | C=C[C](O)C=O + hydrogen atom, [H] | 68.2 |
| C-C | C=C[CH]O + formyl radical, [CH]=O | 65.1 |

## C=CC(O)CC(C)=O

| bond | radicals formed | enthalpy of homolysis (kcal/mol) |
| --- | --- | --- |
| C-H | [CH]=CC(O)CC(C)=O + hydrogen atom, [H] | 111.5 |
| C-H | C=[C]C(O)CC(C)=O + hydrogen atom, [H] | 109.7 |
| O-H | C=CC([O])CC(C)=O + hydrogen atom, [H] | 108.4 |
| C-H | [CH2]C(=O)CC(O)C=C + hydrogen atom, [H] | 96.9 |
| C-C | vinyl radical, [CH]=C + CC(=O)C[CH]O | 96.4 |
| C-H | C=CC(O)[CH]C(C)=O + hydrogen atom, [H] | 94.7 |
| C-C | [CH2]C(O)C=C + acetyl radical, C[C]=O | 86.6 |
| C-C | C=CC(O)C[C]=O + methyl radical, [CH3] | 85.8 |
| C-O | C=C[CH]CC(C)=O + hydroxyl radical, [OH] | 83.5 |
| C-H | C=C[C](O)CC(C)=O + hydrogen atom, [H] | 80.4 |
| C-C | C=C[CH]O + [CH2]C(C)=O | 67.7 |

## C=CC(O)CCl

| bond | radicals formed | enthalpy of homolysis (kcal/mol) |
| --- | --- | --- |
| C-H | [CH]=CC(O)CCl + hydrogen atom, [H] | 111.6 |
| C-H | C=[C]C(O)CCl + hydrogen atom, [H] | 109.8 |
| O-H | C=CC([O])CCl + hydrogen atom, [H] | 109.1 |
| C-H | C=CC(O)[CH]Cl + hydrogen atom, [H] | 99.6 |
| C-C | vinyl radical, [CH]=C + O[CH]CCl | 96.0 |
| C-Cl | [CH2]C(O)C=C + chlorine atom, [Cl] | 86.3 |
| C-O | C=C[CH]CCl + hydroxyl radical, [OH] | 82.6 |
| C-H | C=C[C](O)CCl + hydrogen atom, [H] | 80.1 |
| C-C | C=C[CH]O + [CH2]Cl | 70.8 |